Relaxed molecules, computed positions (Å). Atoms in the order of the SMILES, hydrogens last

atom x y z
C1 1.357 0.407 -3.243
O2 0.597 0.917 -2.139
P3 -0.707 0.123 -1.722
O4 -1.445 -0.464 -2.823
O5 -1.443 1.149 -0.806
O6 -0.178 -1.004 -0.707
C7 0.515 -0.607 0.462
N8 -0.393 0.035 1.398
C9 -1.318 -0.937 1.978
C10 0.357 0.735 2.433
H11 0.715 0.287 -4.111
H12 2.134 1.138 -3.443
H13 1.807 -0.550 -2.986
H14 -1.208 0.967 0.143
H15 1.307 0.099 0.213
H16 0.949 -1.522 0.877
H17 -1.838 -1.459 1.180
H18 -0.789 -1.669 2.600
H19 -2.048 -0.414 2.591
H20 0.981 1.502 1.980
H21 0.992 0.053 3.012
H22 -0.341 1.214 3.116

Bonds of each atom but hydrogen, with their lengths:
C1: O2 1.434, H11 1.086, H12 1.085, H13 1.088
O2: C1 1.434, P3 1.583
P3: O2 1.583, O4 1.450, O5 1.560, O6 1.606
O4: P3 1.450
O5: P3 1.560, H14 0.994
O6: P3 1.606, C7 1.416
C7: O6 1.416, N8 1.454, H15 1.090, H16 1.094
N8: C7 1.454, C9 1.462, C10 1.457
C9: N8 1.462, H17 1.086, H18 1.097, H19 1.087
C10: N8 1.457, H20 1.088, H21 1.097, H22 1.088

Double bond: P3=O4

SMILES: CO[P@](=O)(O)OCN(C)C

---

atom x y z
O1 0.368 0.433 -1.499
C2 -0.596 0.389 -0.776
C3 -1.795 -0.452 -0.999
C4 -1.878 -1.207 -2.091
C5 -3.044 -2.085 -2.392
F6 -3.526 -1.789 -3.629
F7 -4.051 -1.892 -1.507
O8 -0.734 1.112 0.346
C9 0.397 1.954 0.668
C10 1.471 1.201 1.348
C11 2.589 0.572 0.904
C12 3.209 -0.005 2.057
C13 2.416 0.318 3.108
O14 1.351 1.053 2.700
H15 -2.581 -0.421 -0.260
H16 -1.071 -1.214 -2.812
H17 -2.791 -3.146 -2.383
H18 0.774 2.403 -0.246
H19 -0.011 2.716 1.326
H20 2.911 0.520 -0.121
H21 4.118 -0.578 2.097
H22 2.472 0.117 4.161

Bonds of each atom but hydrogen, with their lengths:
O1: C2 1.206
C2: O1 1.206, C3 1.481, O8 1.342
C3: C2 1.481, C4 1.330, H15 1.079
C4: C3 1.330, C5 1.490, H16 1.082
C5: C4 1.490, F6 1.360, F7 1.354, H17 1.091
F6: C5 1.360
F7: C5 1.354
O8: C2 1.342, C9 1.446
C9: O8 1.446, C10 1.477, H18 1.086, H19 1.086
C10: C9 1.477, C11 1.357, O14 1.365
C11: C10 1.357, C12 1.431, H20 1.076
C12: C11 1.431, C13 1.356, H21 1.075
C13: C12 1.356, O14 1.357, H22 1.073
O14: C10 1.365, C13 1.357

Double bonds: O1=C2, C3=C4
Aromatic bonds: C10:C11, C10:O14, C11:C12, C12:C13, C13:O14

SMILES: O=C(/C=C/C(F)F)OCc1ccco1

---

atom x y z
C1 -0.025 2.874 0.356
C2 -0.547 2.187 -0.897
C3 -0.955 0.755 -0.653
O4 0.227 0.030 -0.263
C5 0.042 -1.259 0.025
O6 -1.057 -1.798 -0.041
C7 1.259 -1.943 0.418
C8 1.214 -3.253 0.735
O9 0.123 -4.009 0.722
H10 0.848 2.356 0.746
H11 -0.786 2.884 1.137
H12 0.256 3.905 0.149
H13 -1.422 2.715 -1.280
H14 0.208 2.210 -1.684
H15 -1.691 0.676 0.148
H16 -1.372 0.288 -1.544
H17 2.190 -1.403 0.454
H18 2.102 -3.794 1.031
H19 -0.614 -3.422 0.441

Bonds of each atom but hydrogen, with their lengths:
C1: C2 1.521, H10 1.087, H11 1.090, H12 1.088
C2: C1 1.521, C3 1.509, H13 1.091, H14 1.091
C3: C2 1.509, O4 1.440, H15 1.091, H16 1.089
O4: C3 1.440, C5 1.334
C5: O4 1.334, O6 1.226, C7 1.450
O6: C5 1.226
C7: C5 1.450, C8 1.349, H17 1.077
C8: C7 1.349, O9 1.327, H18 1.081
O9: C8 1.327, H19 0.983

Double bonds: C5=O6, C7=C8

SMILES: CCCOC(=O)/C=C\O

---

atom x y z
C1 -1.610 -1.983 1.264
O2 -1.180 -1.440 0.035
C3 -0.251 -0.380 0.193
C4 1.165 -0.882 0.423
C5 2.110 0.291 0.662
C6 1.901 1.375 -0.354
C7 0.824 1.439 -1.137
C8 -0.311 0.454 -1.077
C9 -1.661 1.123 -1.264
Cl10 -1.999 2.344 0.004
H11 -0.779 -2.397 1.840
H12 -2.308 -2.783 1.033
H13 -2.117 -1.226 1.869
H14 -0.556 0.247 1.041
H15 1.477 -1.440 -0.463
H16 1.192 -1.569 1.269
H17 1.955 0.701 1.665
H18 3.146 -0.050 0.633
H19 2.666 2.137 -0.443
H20 0.730 2.248 -1.853
H21 -0.226 -0.248 -1.917
H22 -2.461 0.392 -1.212
H23 -1.705 1.653 -2.210

Bonds of each atom but hydrogen, with their lengths:
C1: O2 1.411, H11 1.093, H12 1.087, H13 1.094
O2: C1 1.411, C3 1.418
C3: O2 1.418, C4 1.520, C8 1.521, H14 1.098
C4: C3 1.520, C5 1.525, H15 1.093, H16 1.090
C5: C4 1.525, C6 1.500, H17 1.095, H18 1.091
C6: C5 1.500, C7 1.333, H19 1.083
C7: C6 1.333, C8 1.504, H20 1.084
C8: C3 1.521, C7 1.504, C9 1.518, H21 1.098
C9: C8 1.518, Cl10 1.792, H22 1.085, H23 1.085
Cl10: C9 1.792

Double bond: C6=C7

SMILES: CO[C@H]1CCC=C[C@@H]1CCl

---

atom x y z
C1 5.117 -2.051 0.543
C2 4.001 -2.104 -0.178
C3 2.851 -1.140 -0.059
C4 3.158 -0.035 0.877
N5 3.394 0.816 1.623
N6 1.655 -1.865 0.306
C7 0.421 -1.239 0.289
C8 0.157 -0.010 -0.187
C9 -1.189 0.557 -0.255
C10 -2.346 -0.233 -0.268
C11 -3.605 0.343 -0.296
C12 -3.706 1.726 -0.330
N13 -5.035 2.340 -0.366
O14 -6.005 1.596 -0.347
O15 -5.097 3.561 -0.410
C16 -2.586 2.542 -0.346
C17 -1.334 1.950 -0.308
H18 5.895 -2.786 0.402
H19 5.283 -1.277 1.279
H20 3.845 -2.883 -0.912
H21 2.668 -0.686 -1.037
H22 1.792 -2.522 1.057
H23 -0.372 -1.858 0.686
H24 0.963 0.641 -0.499
H25 -2.265 -1.311 -0.277
H26 -4.501 -0.257 -0.307
H27 -2.705 3.613 -0.378
H28 -0.451 2.573 -0.304

Bonds of each atom but hydrogen, with their lengths:
C1: C2 1.330, H18 1.080, H19 1.081
C2: C1 1.330, C3 1.505, H20 1.082
C3: C2 1.505, C4 1.480, N6 1.445, H21 1.094
C4: C3 1.480, N5 1.156
N5: C4 1.156
N6: C3 1.445, C7 1.384, H22 1.007
C7: N6 1.384, C8 1.344, H23 1.081
C8: C7 1.344, C9 1.462, H24 1.082
C9: C8 1.462, C10 1.401, C17 1.402
C10: C9 1.401, C11 1.385, H25 1.081
C11: C10 1.385, C12 1.387, H26 1.078
C12: C11 1.387, N13 1.464, C16 1.386
N13: C12 1.464, O14 1.223, O15 1.223
O14: N13 1.223
O15: N13 1.223
C16: C12 1.386, C17 1.385, H27 1.078
C17: C9 1.402, C16 1.385, H28 1.081

Double bonds: C1=C2, C7=C8, N13=O14
Triple bond: C4#N5
Aromatic bonds: C9:C10, C9:C17, C10:C11, C11:C12, C12:C16, C16:C17

SMILES: C=C[C@H](C#N)N/C=C/c1ccc([N+](=O)[O-])cc1

---

atom x y z
C1 0.848 -1.433 1.587
C2 1.369 -0.031 1.423
O3 2.262 0.414 2.115
C4 0.775 0.842 0.377
C5 -0.213 0.470 -0.453
C6 -0.733 1.390 -1.447
N7 -1.674 1.148 -2.294
C8 -2.246 -0.070 -2.274
N9 -2.794 -1.093 -2.323
H10 -0.218 -1.422 1.814
H11 0.980 -1.997 0.663
H12 1.390 -1.918 2.391
H13 1.202 1.836 0.322
H14 -0.650 -0.520 -0.408
H15 -0.298 2.383 -1.493

Bonds of each atom but hydrogen, with their lengths:
C1: C2 1.505, H10 1.090, H11 1.091, H12 1.084
C2: C1 1.505, O3 1.214, C4 1.486
O3: C2 1.214
C4: C2 1.486, C5 1.343, H13 1.083
C5: C4 1.343, C6 1.451, H14 1.083
C6: C5 1.451, N7 1.289, H15 1.085
N7: C6 1.289, C8 1.346
C8: N7 1.346, N9 1.162
N9: C8 1.162

Double bonds: C2=O3, C4=C5, C6=N7
Triple bond: C8#N9

SMILES: CC(=O)/C=C/C=N\C#N

---

atom x y z
N1 2.929 -1.829 0.442
C2 1.625 -1.334 0.861
C3 1.088 -0.324 -0.131
Cl4 2.191 1.111 -0.133
C5 -0.327 0.114 0.184
C6 -0.925 1.046 -0.858
C7 -2.346 1.440 -0.526
O8 -3.139 0.258 -0.496
H9 3.599 -1.071 0.457
H10 3.261 -2.531 1.088
H11 0.928 -2.174 0.873
H12 1.614 -0.877 1.858
H13 1.163 -0.731 -1.138
H14 -0.343 0.591 1.167
H15 -0.940 -0.787 0.250
H16 -0.322 1.952 -0.937
H17 -0.915 0.560 -1.836
H18 -2.373 1.942 0.447
H19 -2.724 2.135 -1.279
H20 -4.042 0.503 -0.295

Bonds of each atom but hydrogen, with their lengths:
N1: C2 1.456, H9 1.012, H10 1.010
C2: N1 1.456, C3 1.514, H11 1.092, H12 1.097
C3: C2 1.514, Cl4 1.810, C5 1.514, H13 1.089
Cl4: C3 1.810
C5: C3 1.514, C6 1.521, H14 1.093, H15 1.092
C6: C5 1.521, C7 1.512, H16 1.091, H17 1.092
C7: C6 1.512, O8 1.424, H18 1.095, H19 1.092
O8: C7 1.424, H20 0.957

SMILES: NC[C@H](Cl)CCCO

---

atom x y z
C1 -0.764 2.752 -1.367
S2 -1.680 1.630 -0.307
O3 -1.252 1.919 1.085
C4 -0.842 0.095 -0.799
C5 -1.471 -1.076 -0.012
C6 -0.427 -1.444 1.041
C7 0.881 -1.224 0.286
C8 2.104 -1.224 1.161
F9 2.274 -2.410 1.761
F10 2.046 -0.299 2.123
F11 3.215 -0.982 0.447
C12 0.652 0.109 -0.430
H13 -1.129 3.751 -1.147
H14 -0.960 2.507 -2.411
H15 0.297 2.687 -1.138
H16 -1.016 0.000 -1.871
H17 -1.635 -1.916 -0.688
H18 -2.434 -0.814 0.425
H19 -0.540 -2.456 1.420
H20 -0.481 -0.743 1.874
H21 1.029 -2.026 -0.441
H22 0.836 0.918 0.281
H23 1.299 0.245 -1.293

Bonds of each atom but hydrogen, with their lengths:
C1: S2 1.795, H13 1.086, H14 1.090, H15 1.087
S2: C1 1.795, O3 1.485, C4 1.817
O3: S2 1.485
C4: S2 1.817, C5 1.545, C12 1.539, H16 1.090
C5: C4 1.545, C6 1.528, H17 1.091, H18 1.089
C6: C5 1.528, C7 1.526, H19 1.087, H20 1.090
C7: C6 1.526, C8 1.504, C12 1.530, H21 1.093
C8: C7 1.504, F9 1.340, F10 1.336, F11 1.343
F9: C8 1.340
F10: C8 1.336
F11: C8 1.343
C12: C4 1.539, C7 1.530, H22 1.093, H23 1.087

Double bond: S2=O3

SMILES: C[S@](=O)[C@@H]1CC[C@H](C(F)(F)F)C1